**Proton affinities, calculated (gas phase, 298.15 K, ±0.5 kcal/mol)**

COP(C)(=O)OCCC#N:

ion formed: atom; proton affinity (kcal/mol)
- COP(C)(=[OH+])OCCC#N: O; 216.2
- COP(C)(=O)OCCC#[NH+]: N; 195.5
- C[OH+]P(C)(=O)OCCC#N: O; 193.3
- COP(C)(=O)[OH+]CCC#N: O; 182.5

COP(C)(=O)OCCF:

- COP(C)(=[OH+])OCCF: O; 216.2
- C[OH+]P(C)(=O)OCCF: O; 192.3
- COP(C)(=O)[OH+]CCF: O; 185.6

COP(C)(=O)OCCO:

- COP(C)(=[OH+])OCCO: O; 221.1
- C[OH+]P(C)(=O)OCCO: O; 199.0
- COP(C)(=O)[OH+]CCO: O; 189.6

COP(C)(=O)OCF:

- COP(C)(=[OH+])OCF: O; 208.6
- C[OH+]P(C)(=O)OCF: O; 181.9
- COP(C)(=O)[OH+]CF: O; 176.9

COP(C)(=O)OCN(C)C:

- COP(C)(=O)OC[NH+](C)C: N; 232.2

COP(C)(=O)OCP(C)C:

- COP(C)(=O)OC[PH+](C)C: P; 230.0
- COP(C)(=[OH+])OCP(C)C: O; 220.7
- COP(C)(=O)[OH+]CP(C)C: O; 189.8

COP(C)(=O)OCS(C)(=O)=O:

- COP(C)(=[OH+])OCS(C)(=O)=O: O; 215.6
- C[OH+]P(C)(=O)OCS(C)(=O)=O: O; 193.5

COP(C)(=O)OCS(C)=O:

- COP(C)(=O)OCS(C)=[OH+]: O; 226.4
- COP(C)(=[OH+])OCS(C)=O: O; 225.5

COP(C)(=O)OCSC:

- COP(C)(=[OH+])OCSC: O; 216.4
- COP(C)(=O)OC[SH+]C: S; 202.1
- C[OH+]P(C)(=O)OCSC: O; 194.4
- COP(C)(=O)[OH+]CSC: O; 188.0

COP(C)(=O)OCc1ccccc1:

- COP(C)(=[OH+])OCc1ccccc1: O; 218.8
- C[OH+]P(C)(=O)OCc1ccccc1: O; 193.9
- COP(C)(=O)[OH+]Cc1ccccc1: O; 191.1

COP(C)(=O)OCc1cccs1:

- COP(C)(=[OH+])OCc1cccs1: O; 217.7
- C[OH+]P(C)(=O)OCc1cccs1: O; 190.8
- COP(C)(=O)[OH+]Cc1cccs1: O; 190.2

C#CCCP(C)(C)=O:

- C#CCCP(C)(C)=[OH+]: O; 225.1